**Calculated effects of one substituent (gas phase, 298.15 K, ±0.5 kcal/mol)**

Bond dissociation enthalpy

substituent: molecule; product; bond dissociation enthalpy (kcal/mol)
- 4-methoxyphenyl: COc1ccc(CCCc2cccs2)cc1; COc1ccc(CC[CH]c2cccs2)cc1 + [H]; 85.0
- H: CCCc1cccs1; CC[CH]c1cccs1 + [H]; 85.0
- methyl: CCCCc1cccs1; CCC[CH]c1cccs1 + [H]; 85.1
- formyl: O=CCCCc1cccs1; O=CCC[CH]c1cccs1 + [H]; 85.2
- hydroxy: OCCCc1cccs1; OCC[CH]c1cccs1 + [H]; 85.6

- carbamoyl: CC(=O)OC(O)C(=O)OCC(N)=O; CC(=O)O[C](O)C(=O)OCC(N)=O + [H]; 88.5
- acetamido: CC(=O)NCOC(=O)C(O)OC(C)=O; CC(=O)NCOC(=O)[C](O)OC(C)=O + [H]; 88.7
- hydroxy: CC(=O)OC(O)C(=O)OCO; CC(=O)O[C](O)C(=O)OCO + [H]; 88.8
- benzyl: CC(=O)OC(O)C(=O)OCCc1ccccc1; CC(=O)O[C](O)C(=O)OCCc1ccccc1 + [H]; 89.8
- dimethylamino: CC(=O)OC(O)C(=O)OCN(C)C; CC(=O)O[C](O)C(=O)OCN(C)C + [H]; 92.7

Proton affinity

substituent: molecule; product; proton affinity (kcal/mol)
- nitro: O=C(OC[N+](=O)[O-])C(O)O; O=C([OH+]C[N+](=O)[O-])C(O)O; 169.5
- ethynyl: C#CCOC(=O)C(O)O; C#CC[OH+]C(=O)C(O)O; 178.9
- ethyl: CCCOC(=O)C(O)O; CCC[OH+]C(=O)C(O)O; 182.9
- vinyl: C=CCOC(=O)C(O)O; C=CC[OH+]C(=O)C(O)O; 182.9
- tert-butyl: CC(C)(C)COC(=O)C(O)O; CC(C)(C)C[OH+]C(=O)C(O)O; 183.7